Computed conformers (gas phase, atoms numbered as in the SMILES, hydrogens last, ±0.1 kcal/mol)

O=C(Oc1ncc(OC(=O)c2nnsc2Cl)[nH]1)c1cn[nH]c1CO:

| conformer | shape | ΔE (kcal/mol) |
| --- | --- | --- |
| 1 | O1-C2-O3-C4 -1°; C2-O3-C4-N5 180°; C6-C7-O8-C9 0°; C7-O8-C9-O10 0°; O8-C9-C11-N12 0°; hydrogen bond N17-H···O1 2.05 Å; hydrogen bond O24-H···O1 2.03 Å | 0.00 |
| 2 | O1-C2-O3-C4 -2°; C2-O3-C4-N5 -177°; C6-C7-O8-C9 180°; C7-O8-C9-O10 0°; O8-C9-C11-N12 -1°; hydrogen bond N17-H···O1 2.07 Å; hydrogen bond N17-H···O10 2.12 Å; hydrogen bond O24-H···O1 2.02 Å | 0.11 |
| 3 | O1-C2-O3-C4 10°; C2-O3-C4-N5 165°; C6-C7-O8-C9 -2°; C7-O8-C9-O10 0°; O8-C9-C11-N12 -1°; hydrogen bond N17-H···O1 2.09 Å | 0.43 |
| 4 | O1-C2-O3-C4 -1°; C2-O3-C4-N5 -178°; C6-C7-O8-C9 2°; C7-O8-C9-O10 -1°; O8-C9-C11-N12 1°; hydrogen bond N17-H···O1 2.04 Å | 0.71 |
| 5 | O1-C2-O3-C4 -1°; C2-O3-C4-N5 -176°; C6-C7-O8-C9 179°; C7-O8-C9-O10 0°; O8-C9-C11-N12 180°; hydrogen bond N17-H···O1 2.07 Å; hydrogen bond N17-H···O10 2.12 Å; hydrogen bond O24-H···O1 2.04 Å | 1.27 |

O=C(Oc1ncc(SC2CC2)c2nnsc12)c1cn[nH]c1:

| conformer | shape | ΔE (kcal/mol) |
| --- | --- | --- |
| 1 | O1-C2-O3-C4 -1°; C2-O3-C4-N5 -119°; C6-C7-S8-C9 135°; C7-S8-C9-C10 -66°; O1-C2-C17-C18 -1° | 0.00 |
| 2 | O1-C2-O3-C4 0°; C2-O3-C4-N5 114°; C6-C7-S8-C9 -137°; C7-S8-C9-C10 132°; O1-C2-C17-C18 180° | 0.08 |
| 3 | O1-C2-O3-C4 -3°; C2-O3-C4-N5 -102°; C6-C7-S8-C9 -137°; C7-S8-C9-C10 133°; O1-C2-C17-C18 -180° | 0.29 |
| 4 | O1-C2-O3-C4 -1°; C2-O3-C4-N5 -104°; C6-C7-S8-C9 -136°; C7-S8-C9-C10 66°; O1-C2-C17-C18 0° | 0.36 |

O=C(Oc1ncc2ccccc2n1)c1ccccn1:

| conformer | shape | ΔE (kcal/mol) |
| --- | --- | --- |
| 1 | O1-C2-O3-C4 5°; C2-O3-C4-N5 78°; O1-C2-C14-C15 0° | 0.00 |
| 2 | O1-C2-O3-C4 -4°; C2-O3-C4-N5 -80°; O1-C2-C14-C15 -5° | 0.02 |
| 3 | O1-C2-O3-C4 139°; C2-O3-C4-N5 153°; O1-C2-C14-C15 -18° | 0.27 |
| 4 | O1-C2-O3-C4 -6°; C2-O3-C4-N5 -78°; O1-C2-C14-C15 174° | 1.03 |

O=C(Oc1ncc[nH]1)c1cn[nH]c1:

| conformer | shape | ΔE (kcal/mol) |
| --- | --- | --- |
| 1 | O1-C2-O3-C4 0°; C2-O3-C4-N5 -180°; O1-C2-C9-C10 0°; hydrogen bond N8-H···O1 2.03 Å | 0.00 |
| 2 | O1-C2-O3-C4 0°; C2-O3-C4-N5 180°; O1-C2-C9-C10 180°; hydrogen bond N8-H···O1 2.03 Å | 0.35 |

19
O=C(Oc1ncc[nH]1)c1cn[nH]c1 conformer 1, 0.00 kcal/mol
O 0.8169 -0.6419 1.4258
C 0.0819 0.0684 0.7840
O -0.0862 -0.0131 -0.5619
C 0.5859 -0.9315 -1.3134
N 0.4158 -0.9921 -2.6002
C 1.2440 -2.0241 -2.9976
C 1.8963 -2.5614 -1.9277
N 1.4615 -1.8423 -0.8332
C -0.7483 1.1278 1.3332
C -0.8446 1.5119 2.6892
N -1.6946 2.5124 2.8477
N -2.1426 2.7709 1.5994
C -1.6102 1.9738 0.6615
H 1.3146 -2.3113 -4.0307
H 2.6066 -3.3609 -1.8356
H 1.7053 -1.9323 0.1375
H -0.3284 1.0924 3.5344
H -2.8141 3.5047 1.4690
H -1.8599 2.0487 -0.3813

19
O=C(Oc1ncc[nH]1)c1cn[nH]c1 conformer 2, 0.35 kcal/mol
O -0.0044 1.5863 0.4752
C 0.0423 0.3828 0.5715
O -0.0268 -0.4762 -0.4745
C -0.1596 -0.0328 -1.7578
N -0.2178 -0.8706 -2.7490
C -0.3511 -0.0623 -3.8613
C -0.3701 1.2537 -3.5047
N -0.2447 1.2638 -2.1307
C 0.1799 -0.3532 1.8185
C 0.2424 -1.7468 2.0475
N 0.3711 -2.0173 3.3359
N 0.3908 -0.8051 3.9320
C 0.2807 0.2177 3.0722
H -0.4246 -0.4843 -4.8468
H -0.4568 2.1601 -4.0731
H -0.2132 2.0375 -1.4902
H 0.1977 -2.5417 1.3242
H 0.4845 -0.7586 4.9297
H 0.2797 1.2472 3.3814

O=C(Oc1ncc[nH]1)c1cnoc1:

| conformer | shape | ΔE (kcal/mol) |
| --- | --- | --- |
| 1 | O1-C2-O3-C4 0°; C2-O3-C4-N5 180°; O1-C2-C9-C10 0°; hydrogen bond N8-H···O1 2.05 Å | 0.00 |
| 2 | O1-C2-O3-C4 0°; C2-O3-C4-N5 180°; O1-C2-C9-C10 180°; hydrogen bond N8-H···O1 2.04 Å | 0.28 |

18
O=C(Oc1ncc[nH]1)c1cnoc1 conformer 1, 0.00 kcal/mol
O -0.5081 0.7940 1.4244
C -0.0302 0.8399 0.3183
O 0.1791 -0.2269 -0.4854
C -0.1503 -1.4947 -0.0953
N 0.0527 -2.5048 -0.8845
C -0.3958 -3.5904 -0.1572
C -0.8615 -3.1971 1.0624
N -0.6972 -1.8273 1.0951
C 0.4069 2.0638 -0.3422
C 0.3561 3.3864 0.1772
N 0.8327 4.2562 -0.6677
O 1.2185 3.5124 -1.7929
C 0.9575 2.2283 -1.5743
H -0.3525 -4.5844 -0.5628
H -1.2802 -3.7376 1.8898
H -0.9219 -1.1705 1.8215
H -0.0107 3.7148 1.1346
H 1.2050 1.5376 -2.3608

18
O=C(Oc1ncc[nH]1)c1cnoc1 conformer 2, 0.28 kcal/mol
O 0.0201 -0.3863 -1.6831
C -0.2222 -0.6990 -0.5436
O -0.0092 0.0797 0.5397
C 0.5119 1.3384 0.4267
N 0.7057 2.0725 1.4793
C 1.2288 3.2467 0.9741
C 1.3361 3.1842 -0.3839
N 0.8659 1.9351 -0.7332
C -0.7921 -1.9771 -0.1315
C -1.1134 -2.4658 1.1659
N -1.6144 -3.6677 1.1183
O -1.6374 -4.0109 -0.2420
C -1.1493 -3.0001 -0.9514
H 1.4942 4.0597 1.6247
H 1.6905 3.8825 -1.1181
H 0.7841 1.5089 -1.6395
H -0.9918 -1.9755 2.1166
H -1.1076 -3.1253 -2.0189

O=C(Oc1nccc(C(F)(F)F)n1)c1ccccc1:

| conformer | shape | ΔE (kcal/mol) |
| --- | --- | --- |
| 1 | O1-C2-O3-C4 -3°; C2-O3-C4-N5 -83°; C7-C8-C9-F10 121°; O1-C2-C14-C15 -2° | 0.00 |
| 2 | O1-C2-O3-C4 -1°; C2-O3-C4-N5 93°; C7-C8-C9-F10 -120°; O1-C2-C14-C15 180° | 0.01 |
| 3 | O1-C2-O3-C4 -6°; C2-O3-C4-N5 104°; C7-C8-C9-F10 121°; O1-C2-C14-C15 179° | 0.06 |
| 4 | O1-C2-O3-C4 -115°; C2-O3-C4-N5 -167°; C7-C8-C9-F10 -125°; O1-C2-C14-C15 17° | 3.18 |
| 5 | O1-C2-O3-C4 -118°; C2-O3-C4-N5 19°; C7-C8-C9-F10 -119°; O1-C2-C14-C15 -162° | 3.31 |